Electron affinities of radicals, computed (gas phase, 298.15 K, ±0.8 kcal/mol)

| radical | anion | electron affinity (kcal/mol) |
| --- | --- | --- |
| O=C([N]CC(c1nsc(B(O)O)n1)[N+](=O)[O-])NC(=O)c1nnns1 | O=C([N-]CC(c1nsc(B(O)O)n1)[N+](=O)[O-])NC(=O)c1nnns1 | 87.1 |
| [O]B(O)c1nc(C(CNC(=O)NC(=O)c2nnns2)[N+](=O)[O-])ns1 | O=C(NCC(c1nsc(B([O-])O)n1)[N+](=O)[O-])NC(=O)c1nnns1 | 102.6 |
| O=C([N]C(=O)c1nnns1)NCC(c1nsc(B(O)O)n1)[N+](=O)[O-] | O=C([N-]C(=O)c1nnns1)NCC(c1nsc(B(O)O)n1)[N+](=O)[O-] | 111.1 |